## Bonds broken and formed, calculated (gas phase, 298.15 K, bond dissociation enthalpies in kcal/mol, machine-learned potential, ±0.5 kcal/mol)

C#CCC(O)C(C)=O + hydrogen ([H][H]) → propyne (C#CC) + CC(=O)CO: ΔH -7.7 kcal/mol
  broken: C-C in C#CCC(O)C(C)=O 60.6, H-H in hydrogen ([H][H]) 104.1
  formed: C-H in propyne (C#CC) 91.5, C-H in CC(=O)CO 80.9

C=C(C)C(O)C(=O)CC + hydrogen ([H][H]) → propene (C=CC) + CCC(=O)CO: ΔH -3.6 kcal/mol
  broken: C-C in C=C(C)C(O)C(=O)CC 81.2, H-H in hydrogen ([H][H]) 104.1
  formed: C-H in propene (C=CC) 107.6, C-H in CCC(=O)CO 81.3